## Enthalpies of homolysis (computed, isolated molecules, 298.15 K, ±0.4 kcal/mol)

### OCc1nc(S)c[nH]1

| bond | radicals formed | enthalpy of homolysis (kcal/mol) |
| --- | --- | --- |
| C-H | OCc1nc(S)[c][nH]1 + hydrogen atom, [H] | 120.6 |
| C-C | [CH2]O + Sc1c[nH][c]n1 | 106.2 |
| O-H | [O]Cc1nc(S)c[nH]1 + hydrogen atom, [H] | 104.9 |
| C-S | OCc1n[c]c[nH]1 + sulfanyl radical, [SH] | 92.5 |
| N-H | OCC1=NC(S)=C[N]1 + hydrogen atom, [H] | 86.5 |
| C-H | O[CH]c1nc(S)c[nH]1 + hydrogen atom, [H] | 84.5 |
| C-O | hydroxyl radical, [OH] + [CH2]c1nc(S)c[nH]1 | 81.3 |
| S-H | OCc1nc([S])c[nH]1 + hydrogen atom, [H] | 77.3 |

### OCc1ncc[nH]1

| bond | radicals formed | enthalpy of homolysis (kcal/mol) |
| --- | --- | --- |
| C-H | OCc1nc[c][nH]1 + hydrogen atom, [H] | 120.2 |
| C-H | OCc1n[c]c[nH]1 + hydrogen atom, [H] | 117.6 |
| C-C | [CH2]O + [c]1ncc[nH]1 | 106.1 |
| O-H | [O]Cc1ncc[nH]1 + hydrogen atom, [H] | 104.8 |
| N-H | OCC1=NC=C[N]1 + hydrogen atom, [H] | 93.7 |
| C-H | O[CH]c1ncc[nH]1 + hydrogen atom, [H] | 82.2 |
| C-O | hydroxyl radical, [OH] + [CH2]c1ncc[nH]1 | 82.0 |

### Oc1c[nH]c(Cl)n1

| bond | radicals formed | enthalpy of homolysis (kcal/mol) |
| --- | --- | --- |
| C-H | Oc1[c][nH]c(Cl)n1 + hydrogen atom, [H] | 117.5 |
| C-O | hydroxyl radical, [OH] + Clc1n[c]c[nH]1 | 117.4 |
| C-Cl | Oc1c[nH][c]n1 + chlorine atom, [Cl] | 99.4 |
| N-H | OC1=C[N]C(Cl)=N1 + hydrogen atom, [H] | 83.4 |
| O-H | [O]c1c[nH]c(Cl)n1 + hydrogen atom, [H] | 82.1 |

### Oc1c[nH]c(F)n1

| bond | radicals formed | enthalpy of homolysis (kcal/mol) |
| --- | --- | --- |
| C-F | Oc1c[nH][c]n1 + fluorine atom, [F] | 129.6 |
| C-O | hydroxyl radical, [OH] + Fc1n[c]c[nH]1 | 117.5 |
| C-H | Oc1[c][nH]c(F)n1 + hydrogen atom, [H] | 117.0 |
| N-H | OC1=C[N]C(F)=N1 + hydrogen atom, [H] | 80.8 |
| O-H | [O]c1c[nH]c(F)n1 + hydrogen atom, [H] | 80.5 |

### Oc1c[nH]c(O)n1

| bond | radicals formed | enthalpy of homolysis (kcal/mol) |
| --- | --- | --- |
| C-O | Oc1c[nH][c]n1 + hydroxyl radical, [OH] | 119.4 |
| C-O | hydroxyl radical, [OH] + Oc1n[c]c[nH]1 | 117.1 |
| C-H | Oc1[c][nH]c(O)n1 + hydrogen atom, [H] | 113.8 |
| N-H | OC1=C[N]C(O)=N1 + hydrogen atom, [H] | 78.8 |
| O-H | [O]c1c[nH]c(O)n1 + hydrogen atom, [H] | 77.7 |
| O-H | [O]c1nc(O)c[nH]1 + hydrogen atom, [H] | 70.9 |

### Oc1c[nH]c(S)n1

| bond | radicals formed | enthalpy of homolysis (kcal/mol) |
| --- | --- | --- |
| C-O | hydroxyl radical, [OH] + Sc1n[c]c[nH]1 | 117.5 |
| C-H | Oc1[c][nH]c(S)n1 + hydrogen atom, [H] | 115.3 |
| C-S | Oc1c[nH][c]n1 + sulfanyl radical, [SH] | 92.4 |
| O-H | [O]c1c[nH]c(S)n1 + hydrogen atom, [H] | 80.9 |
| N-H | OC1=C[N]C(S)=N1 + hydrogen atom, [H] | 79.7 |
| S-H | Oc1c[nH]c([S])n1 + hydrogen atom, [H] | 72.1 |